**Calculated geometry (isolated molecules, Å, at the energy minimum)**

35
C15H18O2
H -3.3202 -1.4712 0.0344
H -2.8925 1.6161 3.1544
H -2.0560 -0.7790 1.0810
O -2.3866 -3.7577 0.5976
C -2.0662 2.3009 1.2935
H -1.7500 -0.9379 -0.6347
H 2.3431 1.5157 0.5359
C 1.3728 0.6654 -1.1604
C -1.6844 -2.7807 0.4544
H -0.9784 2.8604 -0.4682
H 3.5304 0.5395 -1.5501
C -0.1674 -2.8823 0.5001
H 0.0865 -3.8488 0.9308
H 1.3943 -1.5735 -2.3446
H 0.2253 -2.0836 1.1299
H -2.9692 2.8098 0.9863
C 2.5347 1.0093 -3.3413
H 1.5912 1.1908 -3.8400
C 0.2617 1.0042 2.0712
C -2.2510 -1.4081 0.2110
C -2.0239 1.6313 2.5118
H 1.5443 2.6847 -0.5108
C 0.3941 -2.7469 -0.8848
H 0.4691 0.8260 -1.7594
H 0.2587 -3.5663 -1.5766
C 1.0235 -1.6600 -1.3302
C -0.8561 0.9820 2.8985
C -0.9438 2.3252 0.4729
H 3.4323 1.0700 -3.9393
H 1.1678 0.4953 2.3728
C 2.5817 0.7298 -2.0406
C 1.4390 1.7035 -0.0461
O 1.2776 -0.6028 -0.5056
H -0.8153 0.4588 3.8438
C 0.2331 1.6802 0.8524
SMILES: C=C[C@H](Cc1ccccc1)O/C=C\CC(C)=O

32
C13H17NO
C 2.7844 -0.5226 -0.2908
H 4.0787 0.8777 2.5313
C -3.1883 2.3060 -0.0190
C -2.8111 0.1262 -1.6952
H -1.2681 -2.8586 0.6955
C 0.4679 -0.1829 -0.7044
H 0.2309 1.4617 -2.0299
H 3.7517 -0.5102 -0.7762
H 3.7903 -2.0167 2.3351
C -0.3238 0.5550 -1.7861
C -0.0733 -1.5570 -0.4539
C -4.0858 0.4352 -1.2322
H -1.0728 2.6090 -0.2006
H -1.0948 -1.1346 1.3368
O 1.8081 -0.2397 -1.1907
C -0.8499 -1.8694 0.5802
C -1.7125 0.9012 -1.3298
C 2.6669 -0.7844 1.0130
H 1.7078 -0.8117 1.5082
H -4.9271 -0.1758 -1.5279
C -4.2776 1.5249 -0.3910
N 3.9480 -0.0426 2.9305
H -5.2673 1.7655 -0.0298
H 4.7423 -0.2245 3.5295
C 3.8728 -1.0383 1.8583
H 0.1665 -2.2945 -1.2123
H 4.7622 -1.0658 1.2177
H -3.3297 3.1585 0.6305
H -2.6670 -0.7273 -2.3446
H 0.4425 0.4054 0.2183
C -1.9174 1.9944 -0.4870
H -0.3545 -0.0640 -2.6836
SMILES: C=C[C@H](Cc1ccccc1)O/C=C/CN

28
C12H14OS
C -0.1093 -0.4437 1.4781
H -0.5484 -2.3673 -0.7094
C 2.4313 2.3125 0.8780
H -4.2263 -1.2638 0.3779
H 0.0667 -1.4750 1.7863
C 3.5918 1.5844 0.6364
C -3.3475 -0.8325 -0.0810
H -2.5588 0.1953 -1.7685
C -0.4622 -1.2957 -0.8551
H 4.5182 2.0960 0.4171
C 3.5542 0.1958 0.6842
H 0.6070 -1.4454 -2.6636
H 2.4529 3.3930 0.8490
C -3.4170 -0.2314 -1.2749
H 4.4521 -0.3771 0.4998
C 1.1922 0.2582 1.2108
H 2.3340 -1.5415 0.9986
C 0.1639 -0.8004 -1.9192
H -4.7939 -0.8160 -3.0917
H -0.6526 0.0525 2.2831
C 2.3607 -0.4601 0.9672
S -4.9967 -0.0258 -2.0294
H 0.2602 0.2682 -2.0651
O -2.2665 -0.9784 0.7152
H -1.1704 0.5750 -0.0962
H 0.3433 2.2243 1.3590
C 1.2421 1.6520 1.1638
C -1.0208 -0.4529 0.2497
SMILES: C=C[C@H](Cc1ccccc1)O/C=C/S

28
C12H14OS
H 1.1802 2.9043 -2.4725
H -1.7689 -2.6175 2.7001
C -2.4659 -2.5907 0.6698
C -2.5493 -1.8471 -0.5031
H 0.9048 -1.9570 0.6726
H -3.0368 -2.2625 -1.3738
H 0.3607 0.9539 -1.3645
H -1.3855 2.0556 -0.0133
H 1.9545 4.2734 -1.5026
C -1.8380 -2.0469 1.7845
H 1.5678 3.0248 0.5707
H -0.4856 1.7092 1.4616
H -0.7867 -0.3552 2.5866
C -1.3643 -0.0179 0.5514
H 3.0488 0.6758 -0.9436
H 3.6992 -1.6744 -1.0403
C -1.2892 -0.7697 1.7223
C 1.4793 3.3035 -1.5119
H -2.0736 0.0033 -1.4750
O 1.4022 0.3157 0.2974
C 2.4754 -0.0940 -0.4420
C 0.5765 1.2928 -0.3457
H -2.8868 -3.5851 0.7137
C 2.8108 -1.3838 -0.5008
C -2.0047 -0.5696 -0.5583
C 1.2585 2.6238 -0.3885
S 1.9334 -2.7014 0.2435
C -0.7165 1.3367 0.4621
SMILES: C=C[C@H](Cc1ccccc1)O/C=C\S